**Isomers of C5H8BrP (computed, isolated molecules, 298.15 K, ±0.3 kcal/mol)**

isomer: ΔH relative to the lowest isomer listed (kcal/mol)
CP(C)C=C=CBr: 0.0
CP(C)C1=C[C@@H]1Br: 11.6